## Calculated electron affinities of radicals (isolated molecules, 298.15 K, machine-learned potential, ±0.5 kcal/mol)

radical                  anion                     electron affinity (kcal/mol)
CC#C[CH]C(=O)NCC(F)(F)F  CC#C[CH-]C(=O)NCC(F)(F)F  45.5
O=C([CH]B(O)O)NCCF       O=C([CH-]B(O)O)NCCF       55.6
CC#CCC(=O)[N]CC(F)(F)F   CC#CCC(=O)[N-]CC(F)(F)F   77.0
O=C(CB(O)O)[N]CCF        O=C(CB(O)O)[N-]CCF        78.7
[O]B(O)CC(=O)NCCF        O=C(CB([O-])O)NCCF        86.3